Reaction enthalpies from bond strengths (computed, gas phase, 298.15 K, bond dissociation enthalpies in kJ/mol, ±2 kJ/mol):

O=C1C=CC(=O)C=C1 + ClCl (chlorine) -> Cl (hydrogen chloride) + O=C1C=CC(=O)C(Cl)=C1
Broken: H-C in O=C1C=CC(=O)C=C1 472.7, Cl-Cl in ClCl (chlorine) 242.0
Formed: H-Cl in Cl (hydrogen chloride) 431.1, C-Cl in O=C1C=CC(=O)C(Cl)=C1 398.7
ΔH = 714.7 - 829.8 = -115.1 kJ/mol

NC1C=CC=CC1=O + O (water) -> O=C1C=CC=CC1O + N (ammonia)
Broken: C-N in NC1C=CC=CC1=O 231.1, O-H in O (water) 496.4
Formed: C-O in O=C1C=CC=CC1O 269.1, N-H in N (ammonia) 448.6
ΔH = 727.5 - 717.7 = 9.8 kJ/mol